**Vibrations (computed, isolated molecules, harmonic)**

N[C@H](CO)C(=O)NCBr, C4H9BrN2O2:

Harmonic vibrations (cm^-1): 33, 54, 70, 119, 211, 239, 279, 316, 352, 382, 476, 498, 579, 589, 629, 708, 786, 832, 883, 942, 983, 1011, 1093, 1120, 1151, 1191, 1225, 1252, 1262, 1301, 1334, 1395, 1404, 1427, 1477, 1500, 1546, 1663, 1752, 3046, 3062, 3114, 3135, 3216, 3488, 3574, 3586, 3810
Zero-point energy: 3.973 eV
Entropy at 298.15 K (vibrations below 60 cm^-1 counted as 60): 426.6 J/(mol K)
Rotational constants (GHz): 2.093, 0.515, 0.499

CSCCCB(O)O, C4H11BO2S:

Harmonic vibrations (cm^-1): 31, 34, 66, 113, 162, 207, 237, 269, 318, 432, 441, 524, 533, 629, 718, 728, 767, 777, 858, 948, 975, 984, 1009, 1028, 1043, 1081, 1152, 1189, 1272, 1285, 1325, 1361, 1376, 1416, 1420, 1455, 1466, 1476, 1490, 1502, 3009, 3035, 3044, 3046, 3056, 3083, 3106, 3133, 3146, 3851, 3895
Zero-point energy: 4.308 eV
Entropy at 298.15 K (vibrations below 60 cm^-1 counted as 60): 424.3 J/(mol K)
Rotational constants (GHz): 3.392, 0.730, 0.662